Relaxed molecules, calculated positions (Å). Atoms in no particular order

27
C11H10F3NO2
N 2.036 -1.142 -0.915
H 3.653 -0.338 1.682
C -2.207 -0.953 -0.374
H 0.171 2.059 0.060
H 3.368 1.213 -0.028
C -1.196 -0.721 -1.297
H -1.068 -1.398 -2.130
F -4.636 0.176 1.241
C -2.359 -0.091 0.707
H -1.636 1.667 1.700
O 2.682 1.185 0.647
H 2.229 -2.190 0.793
C -0.503 1.223 -0.068
F -3.230 0.243 2.869
F -3.675 -1.631 1.902
C 2.684 -0.085 1.240
C 2.294 -1.211 0.320
H 0.559 0.116 -3.086
H -2.866 -1.800 -0.487
H 1.961 -0.055 2.057
C -3.472 -0.325 1.683
C 0.789 0.586 -2.127
C 2.127 0.016 -1.685
O 3.184 0.444 -2.096
H 0.957 1.644 -2.315
C -0.334 0.365 -1.155
C -1.512 1.000 0.860

SMILES: O=C(Cc1ccc(C(F)(F)F)cc1)/N=C\CO

---

32
C14H15NO2
C -0.355 2.522 -0.414
H 4.853 -0.352 -0.292
H 2.727 0.267 0.642
H -1.596 2.676 1.335
H 0.614 -0.947 1.162
H -3.183 -2.835 0.169
C -2.413 -1.235 1.377
H -3.391 -1.427 -1.860
H 0.714 -1.793 -0.383
H -2.324 -1.841 2.267
C -2.894 -1.793 0.198
O 1.222 0.784 -0.684
H -2.738 0.948 -1.789
C 2.143 -0.189 -0.156
C -2.155 0.908 0.277
C 3.016 -0.620 -1.284
C 1.303 -1.339 0.414
N 2.831 -3.147 1.528
C 2.147 -2.356 1.034
C 4.343 -0.662 -1.194
H 4.950 -1.019 -2.012
H -2.440 2.983 -0.180
C -2.643 0.337 -0.899
O 0.953 1.621 1.390
C 0.673 1.623 0.217
H -0.011 3.551 -0.309
H 2.508 -0.940 -2.186
C -1.700 2.343 0.302
C -3.010 -1.003 -0.942
H -0.440 2.288 -1.472
C -2.045 0.107 1.413
H -1.660 0.538 2.329

SMILES: C=C[C@H](CC#N)OC(=O)CCc1ccccc1

---

31
C10H18O3
H 1.242 1.646 0.573
O 0.474 3.830 1.682
H -2.393 1.967 -0.050
C -1.951 1.136 -0.610
H 1.477 -0.356 1.582
C -0.634 0.691 0.015
C 1.706 -2.108 -1.383
C -0.302 2.746 1.467
O -1.272 2.507 2.138
H 0.086 4.295 2.433
H 2.388 -1.428 -1.897
C 0.217 1.918 0.324
H 2.574 -1.653 1.130
H 0.291 2.570 -0.551
H -0.529 -1.928 1.243
C -3.011 0.073 -0.668
C 0.044 -2.390 0.441
H -3.942 0.367 -1.186
O -2.905 -1.029 -0.187
H 0.643 -3.195 0.872
H 1.013 -2.514 -2.120
H 2.293 -2.934 -0.980
C 1.966 -0.838 0.735
C 0.952 -1.387 -0.267
H 2.641 -0.118 0.267
H -1.795 1.507 -1.630
H -0.870 0.184 0.951
H -0.611 -0.769 -1.570
H -0.671 -2.828 -0.256
C 0.114 -0.274 -0.920
H 0.763 0.314 -1.580

SMILES: CC(C)(C)C[C@H](CC=O)CC(=O)O

---

23
C9H11N3
H -0.522 3.363 -1.369
H -0.118 -3.865 2.122
H -0.500 1.135 -2.406
C 1.313 2.474 -0.985
C -0.912 -1.592 1.180
C 1.094 -1.822 -0.118
H -1.876 1.392 -1.332
C 0.269 -2.284 0.910
H 2.016 -2.346 -0.340
C -0.155 2.511 -0.794
N 0.648 -3.378 1.688
N 2.462 2.451 -1.117
H 1.274 -4.017 1.228
H 1.402 -0.362 -1.645
C 0.743 -0.701 -0.854
H -1.563 -1.934 1.973
C -1.254 -0.469 0.438
H -0.221 1.920 1.150
N -0.552 2.699 0.592
C -0.798 1.237 -1.362
H -2.175 0.053 0.660
H -0.138 3.540 0.971
C -0.436 -0.002 -0.590

SMILES: N#C[C@H](N)Cc1ccc(N)cc1